**Calculated heats of reaction (isolated molecules, 298.15 K, ±0.8 kcal/mol)**

| reaction | ΔH (kcal/mol) | Gibbs energy of reaction (kcal/mol) |
| --- | --- | --- |
| FC(F)(F)C1CC=CCC1 + water (O) ⇌ OC1CCC(C(F)(F)F)CC1 | -10.4 | 1.1 |
| FC(F)(F)C1CC=CCC1 + hydrogen chloride (Cl) ⇌ FC(F)(F)C1CCC(Cl)CC1 | -15.9 | -4.9 |
| FC(F)(F)C1CC=CCC1 + chlorine (ClCl) ⇌ FC(F)(F)C1CCC=CC1Cl + hydrogen chloride (Cl) | -27.3 | -26.6 |
| FC(F)(F)C1CC=CCC1 + methane (C) ⇌ CC1CC=CCC1 + fluoroform (FC(F)F) | 9.8 | 8.0 |
| FC(F)(F)OC1C=CCCC1c1ccncc1 + hydrogen bromide (Br) ⇌ FC(F)(F)OC1CC(Br)CCC1c1ccncc1 | -18.7 | -7.2 |
| FC(F)(F)OC1C=CCCC1c1ccncc1 + water (O) ⇌ OC1CCC(c2ccncc2)C(OC(F)(F)F)C1 | -10.9 | 0.5 |
| FC(F)(F)OC1C=CCCC1c1ccncc1 + water (O) ⇌ OC1CCCC(c2ccncc2)C1OC(F)(F)F | -12.0 | -0.2 |
| FC(F)(F)OC1C=CCCC1c1ccncc1 + bromine (BrBr) ⇌ FC(F)(F)OC1C(c2ccncc2)CCC(Br)C1Br | -29.0 | -16.6 |